A distorted molecule, calculated positions (Å), displacements from the relaxed shape (Å), forces (kcal/mol/Å, ±0.2) and work on the way back, half of force times distance (kcal/mol). Atoms in the order of the SMILES, hydrogens last

## CP(C)CCC(C)(C)C

atom x y z dx dy dz Fx Fy Fz work
C1 -3.567 0.673 0.644 0.000 0.000 0.000 65.3 -45.2 20.4 0.0
P2 -2.042 1.544 0.104 0.000 0.000 0.000 0.5 -1.2 0.8 0.0
C3 -2.244 1.345 -1.711 0.000 0.000 0.000 -0.1 -0.4 -0.3 0.0
C4 -0.827 0.195 0.429 0.000 0.000 0.000 -0.2 -0.2 0.0 0.0
C5 0.579 0.561 -0.036 0.000 0.000 0.000 0.5 -0.1 -0.1 0.0
C6 1.669 -0.495 0.208 0.000 0.000 0.000 0.0 0.0 0.5 0.0
C7 2.992 0.076 -0.298 0.000 0.000 0.000 -0.1 -0.5 -0.7 0.0
C8 1.801 -0.807 1.697 0.000 0.000 0.000 0.1 0.9 -0.3 0.0
C9 1.361 -1.780 -0.558 0.000 0.000 0.000 0.0 0.0 -0.3 0.0
H10 -3.553 0.547 1.727 0.000 0.000 0.000 1.4 -0.8 -0.3 0.0
H11 -4.371 1.222 0.408 0.070 -0.048 0.021 -69.0 47.8 -20.6 3.8
H12 -3.659 -0.309 0.175 0.000 0.000 0.000 1.4 -0.9 0.4 0.0
H13 -3.092 1.941 -2.046 0.000 0.000 0.000 -0.1 0.2 -0.1 0.0
H14 -1.359 1.706 -2.232 0.000 0.000 0.000 0.2 0.2 -0.1 0.0
H15 -2.417 0.301 -1.984 0.000 0.000 0.000 0.0 0.0 0.0 0.0
H16 -0.838 0.021 1.508 0.000 0.000 0.000 0.1 0.2 -0.2 0.0
H17 -1.179 -0.722 -0.053 0.000 0.000 0.000 0.2 0.4 0.0 0.0
H18 0.560 0.777 -1.109 0.000 0.000 0.000 0.0 0.0 0.2 0.0
H19 0.882 1.488 0.459 0.000 0.000 0.000 -0.1 0.0 0.0 0.0
H20 3.251 0.992 0.234 0.000 0.000 0.000 0.0 0.4 0.4 0.0
H21 3.803 -0.640 -0.156 0.000 0.000 0.000 0.1 0.1 0.1 0.0
H22 2.932 0.310 -1.363 0.000 0.000 0.000 0.0 0.0 0.2 0.0
H23 2.634 -1.490 1.869 0.000 0.000 0.000 0.2 -0.2 0.1 0.0
H24 1.987 0.103 2.271 0.000 0.000 0.000 0.0 -0.1 -0.2 0.0
H25 0.900 -1.277 2.090 0.000 0.000 0.000 -0.3 -0.3 0.2 0.0
H26 0.450 -2.256 -0.197 0.000 0.000 0.000 0.1 0.1 0.0 0.0
H27 1.241 -1.576 -1.624 0.000 0.000 0.000 0.0 -0.2 0.2 0.0
H28 2.177 -2.496 -0.441 0.000 0.000 0.000 -0.2 0.1 -0.1 0.0

Sum of the work: 3.8 kcal/mol. Energy above the relaxed shape: 3.5 kcal/mol